# Calculated geometry (isolated molecules, Å, at the energy minimum)

27
C9H8F3NO5S
O 1.766 -1.318 0.993
C 0.877 -0.503 0.984
H 0.030 2.761 -3.586
C 0.674 0.465 -0.117
S -2.046 -2.065 1.409
C 0.989 2.421 -3.207
N -0.454 1.128 -0.169
F 3.695 0.399 -0.510
H -2.595 0.213 1.167
C 1.504 0.763 -1.233
F 2.852 -1.050 -1.859
H -3.938 -0.905 0.797
C 2.864 0.242 -1.541
H -0.093 -2.525 2.546
H -3.514 -0.581 2.500
H 1.620 3.288 -3.018
O -1.412 -2.066 0.122
F 3.392 0.903 -2.582
H -1.208 -1.569 3.584
C -3.130 -0.678 1.489
C -0.768 -1.670 2.596
C 0.776 1.658 -1.952
H 1.478 1.802 -3.952
O -0.395 1.876 -1.324
O -0.167 0.637 2.790
O -2.736 -3.223 1.884
C -0.062 -0.403 2.189

Structure: Cc1onc(C(=O)C(=O)CS(C)(=O)=O)c1C(F)(F)F